## Bonds broken and formed (computed, gas phase, 298.15 K, bond dissociation enthalpies in kcal/mol, machine-learned potential, ±0.5 kcal/mol)

CP(C)C1C(=O)NC1S + CCl (chloromethane) -> C (methane) + CP(C)C1C(=O)NC1(S)Cl: ΔH -4.4 kcal/mol
  broken: H-C in CP(C)C1C(=O)NC1S 94.1, C-Cl in CCl (chloromethane) 83.6
  formed: H-C in C (methane) 104.7, C-Cl in CP(C)C1C(=O)NC1(S)Cl 77.4